## Calculated conformers (isolated molecules, atoms numbered as in the SMILES, hydrogens last, ±0.4 kJ/mol)

### O=C1C[C@H](Cl)CCN1F

conformer,shape,ΔE (kJ/mol)
1,differs in other angles,0.00
2,differs in other angles,1.64
3,differs in other angles,23.03

16
O=C1C[C@H](Cl)CCN1F conformer 1, 0.00 kJ/mol
O -0.9917 0.5718 -2.4971
C -0.6908 0.4485 -1.3396
C 0.3755 1.2801 -0.6505
C 1.2004 0.4893 0.3485
Cl 2.2736 -0.6491 -0.5350
C 0.2981 -0.2826 1.2928
C -0.6586 -1.1789 0.5284
N -1.3868 -0.3693 -0.4428
F -2.2531 -1.2165 -1.1294
H 0.9937 1.7152 -1.4301
H -0.1305 2.0897 -0.1193
H 1.8689 1.1461 0.8974
H 0.8880 -0.8901 1.9762
H -0.2687 0.4412 1.8822
H -1.3950 -1.6133 1.1991
H -0.1228 -1.9820 0.0192

16
O=C1C[C@H](Cl)CCN1F conformer 2, 1.64 kJ/mol
O -2.6919 -0.5954 -0.2585
C -1.4991 -0.5244 -0.1247
C -0.5164 -0.4712 -1.2813
C 0.6195 0.5017 -1.0191
Cl 1.8079 0.4173 -2.3500
C 1.2826 0.1971 0.3077
C 0.2466 0.3022 1.4145
N -0.8568 -0.6051 1.1179
F -1.7858 -0.4846 2.1486
H -0.1053 -1.4719 -1.4248
H -1.0815 -0.2034 -2.1692
H 0.2479 1.5258 -1.0237
H 2.0907 0.8992 0.5032
H 1.7036 -0.8083 0.2812
H -0.1273 1.3257 1.5093
H 0.6655 -0.0047 2.3690

16
O=C1C[C@H](Cl)CCN1F conformer 3, 23.03 kJ/mol
O -1.5170 -2.2030 0.7941
C -0.8909 -1.2407 0.4384
C -0.0584 -0.3757 1.3641
C 0.1391 1.0432 0.8659
Cl -1.4242 1.9217 0.9608
C 0.6960 1.0758 -0.5615
C 0.4094 -0.2127 -1.3382
N -0.8533 -0.7712 -0.8746
F -1.2643 -1.7589 -1.7648
H -0.5213 -0.4001 2.3464
H 0.9216 -0.8580 1.4436
H 0.7959 1.5840 1.5403
H 0.2817 1.9334 -1.0838
H 1.7769 1.2097 -0.5145
H 1.2163 -0.9411 -1.2187
H 0.2925 -0.0064 -2.3976

### C/C=C/COC

conformer,shape,ΔE (kJ/mol)
1,C2-C3-C4-O5 -122°; C3-C4-O5-C6 70°,0.00
2,C2-C3-C4-O5 124°; C3-C4-O5-C6 178°,1.21
3,C2-C3-C4-O5 0°; C3-C4-O5-C6 180°,1.51
4,C2-C3-C4-O5 -10°; C3-C4-O5-C6 -81°,4.05
5,C2-C3-C4-O5 -115°; C3-C4-O5-C6 -72°,5.97

16
C/C=C/COC conformer 1, 0.00 kJ/mol
C 1.8495 0.0299 -1.8351
C 0.4920 0.0784 -1.2114
C 0.0566 -0.7608 -0.2722
C -1.3155 -0.7080 0.3225
O -1.2991 -0.5307 1.7285
C -0.8762 0.7623 2.0992
H 1.7778 -0.1267 -2.9119
H 2.3811 0.9701 -1.6851
H 2.4471 -0.7748 -1.4111
H -0.1814 0.8545 -1.5638
H 0.7139 -1.5384 0.1043
H -1.8366 -1.6509 0.1609
H -1.8962 0.0917 -0.1532
H -0.9117 0.8092 3.1835
H -1.5432 1.5249 1.6837
H 0.1418 0.9694 1.7613

16
C/C=C/COC conformer 2, 1.21 kJ/mol
C -2.8008 -0.1393 -1.1517
C -1.4403 -0.5175 -0.6634
C -0.6814 0.2354 0.1313
C 0.6622 -0.1830 0.6198
O 1.6113 0.7986 0.2512
C 2.8949 0.4737 0.7285
H -2.8303 -0.1261 -2.2416
H -3.0897 0.8450 -0.7885
H -3.5489 -0.8606 -0.8210
H -1.0546 -1.4798 -0.9862
H -1.0328 1.2065 0.4626
H 0.6597 -0.2873 1.7136
H 0.9346 -1.1561 0.1940
H 3.5648 1.2755 0.4321
H 2.9012 0.3837 1.8196
H 3.2502 -0.4688 0.2996

16
C/C=C/COC conformer 3, 1.51 kJ/mol
C -1.3745 2.5544 0.2673
C -0.8380 1.1704 0.0868
C 0.4416 0.8437 0.2521
C 1.0033 -0.5286 0.0783
O -0.0039 -1.4373 -0.2897
C 0.5146 -2.7340 -0.4633
H -1.8398 2.9151 -0.6508
H -2.1407 2.5790 1.0428
H -0.5839 3.2497 0.5452
H -1.5364 0.3922 -0.1950
H 1.1618 1.6050 0.5351
H 1.4794 -0.8556 1.0135
H 1.7922 -0.5129 -0.6870
H -0.3134 -3.3804 -0.7387
H 0.9696 -3.1051 0.4604
H 1.2682 -2.7555 -1.2569

16
C/C=C/COC conformer 4, 4.05 kJ/mol
C -2.5456 -0.0909 -0.3228
C -1.1134 0.2515 -0.0635
C -0.3585 -0.3332 0.8639
C 1.0763 0.0139 1.1433
O 1.6528 0.8810 0.1938
C 2.0813 0.1941 -0.9629
H -3.1849 0.7831 -0.1937
H -2.8922 -0.8711 0.3529
H -2.6858 -0.4385 -1.3472
H -0.6681 1.0312 -0.6715
H -0.7849 -1.1094 1.4927
H 1.6686 -0.9070 1.2186
H 1.1501 0.5198 2.1077
H 2.4503 0.9401 -1.6607
H 1.2644 -0.3616 -1.4285
H 2.8895 -0.5029 -0.7220

### C/C=C\COC

conformer,shape,ΔE (kJ/mol)
1,C2-C3-C4-O5 -120°; C3-C4-O5-C6 71°,0.00
2,C2-C3-C4-O5 -131°; C3-C4-O5-C6 -177°,1.19
3,C2-C3-C4-O5 -125°; C3-C4-O5-C6 -177°,1.28
4,C2-C3-C4-O5 66°; C3-C4-O5-C6 65°,4.05
5,C2-C3-C4-O5 69°; C3-C4-O5-C6 65°,4.10

16
C/C=C\COC conformer 1, 0.00 kJ/mol
C -1.1735 0.2881 -1.7186
C -0.8086 1.2316 -0.6157
C 0.2536 1.1677 0.1920
C 1.3338 0.1300 0.1860
O 1.4162 -0.5588 1.4235
C 0.3231 -1.4280 1.6184
H -1.1589 0.8013 -2.6809
H -0.5047 -0.5657 -1.7830
H -2.1879 -0.0849 -1.5747
H -1.4930 2.0604 -0.4702
H 0.3656 1.9293 0.9553
H 2.3044 0.6079 0.0590
H 1.2020 -0.5873 -0.6294
H 0.2820 -2.1860 0.8292
H 0.4722 -1.9183 2.5757
H -0.6263 -0.8872 1.6333

16
C/C=C\COC conformer 2, 1.19 kJ/mol
C 1.3791 -1.5848 -1.3674
C 0.6438 -1.8712 -0.0962
C -0.1999 -1.0671 0.5542
C -0.6173 0.3058 0.1497
O -0.4674 1.1632 1.2650
C -0.9020 2.4675 0.9651
H 2.4476 -1.7517 -1.2318
H 1.0511 -2.2581 -2.1602
H 1.2369 -0.5654 -1.7150
H 0.8223 -2.8501 0.3345
H -0.6519 -1.4210 1.4727
H -0.0293 0.6834 -0.6923
H -1.6706 0.3008 -0.1631
H -0.3339 2.8917 0.1310
H -0.7435 3.0760 1.8504
H -1.9650 2.4807 0.7034

16
C/C=C\COC conformer 3, 1.28 kJ/mol
C 1.4872 1.9973 -0.0836
C 1.8150 0.5989 -0.5020
C 0.9817 -0.4390 -0.6039
C -0.4839 -0.4376 -0.3315
O -0.7606 -1.4435 0.6250
C -2.1424 -1.5456 0.8710
H 2.0940 2.2859 0.7751
H 1.7167 2.7002 -0.8852
H 0.4420 2.1238 0.1843
H 2.8557 0.4203 -0.7479
H 1.3832 -1.3962 -0.9136
H -0.8316 0.5323 0.0365
H -1.0373 -0.6559 -1.2549
H -2.5477 -0.6034 1.2539
H -2.2838 -2.3230 1.6159
H -2.6882 -1.8145 -0.0392

16
C/C=C\COC conformer 4, 4.05 kJ/mol
C -0.2270 -1.4630 1.5476
C 0.8867 -1.2248 0.5793
C 0.7750 -0.6107 -0.6013
C -0.5196 -0.0610 -1.1443
O -1.0443 1.0224 -0.3939
C -0.2083 2.1561 -0.4415
H -0.0651 -0.8857 2.4591
H -0.2645 -2.5133 1.8378
H -1.1917 -1.1699 1.1419
H 1.8676 -1.5774 0.8783
H 1.6653 -0.4869 -1.2056
H -0.3807 0.2497 -2.1853
H -1.2974 -0.8230 -1.1256
H 0.7625 1.9581 0.0194
H -0.0481 2.4826 -1.4744
H -0.7104 2.9466 0.1083